Isomers, calculated (gas phase, 298.15 K, ±1.1 kJ/mol)

C13H13FO2

{"isomer": "C=C(C)CC(=O)/C=C(/O)c1ccc(F)cc1", "delta_h_relative_to_the_lowest_isomer_listed_kj_per_mol": 58}
{"isomer": "C=C(C)CC(=O)/C=C(\\O)c1ccc(F)cc1", "delta_h_relative_to_the_lowest_isomer_listed_kj_per_mol": 0}

C11H23N

{"isomer": "CC(C)[C@H]1CC[C@@H](N(C)C)CC1", "delta_h_relative_to_the_lowest_isomer_listed_kj_per_mol": 20}
{"isomer": "CC(C)[C@H]1CC[C@H](N(C)C)CC1", "delta_h_relative_to_the_lowest_isomer_listed_kj_per_mol": 0}

C11H18N6O2SSi

{"isomer": "C[Si](C)(C)Nc1nc2c(N(N)CO)cc(/C=N/O)nc2s1", "delta_h_relative_to_the_lowest_isomer_listed_kj_per_mol": 0}
{"isomer": "C[Si](C)(C)Nc1nc2c(N(N)CO)cc(/C=N\\O)nc2s1", "delta_h_relative_to_the_lowest_isomer_listed_kj_per_mol": 8}